**Geometry and vibrations of CS[C@@H]1CCCc2ccnnc21, C9H12N2S (calculated, gas phase, Å, at the energy minimum)**

Vibrational wavenumbers, cm⁻¹: 33, 91, 108, 162, 176, 189, 259, 307, 320, 369, 424, 456, 468, 531, 582, 630, 722, 740, 796, 808, 838, 858, 887, 906, 964, 984, 988, 991, 1025, 1064, 1075, 1114, 1136, 1156, 1188, 1213, 1224, 1242, 1262, 1286, 1333, 1352, 1370, 1375, 1386, 1407, 1466, 1467, 1483, 1496, 1500, 1502, 1593, 1626, 3021, 3026, 3036, 3041, 3048, 3081, 3094, 3104, 3134, 3171, 3179, 3200
Zero-point energy: 124.5 kcal/mol
Entropy at 298.15 K (vibrations below 60 cm^-1 counted as 60): 431.3 J/(mol K)
Rotational constants (GHz): 1.129, 0.788, 0.496

24
CS[C@@H]1CCCc2ccnnc21
C 2.146 -2.085 1.872
S 2.141 -1.451 0.185
C 0.384 -1.072 -0.082
C 0.152 -1.142 -1.592
C -1.139 -0.449 -2.003
C -1.033 1.035 -1.684
C -0.674 1.248 -0.240
C -0.984 2.415 0.431
C -0.659 2.506 1.777
N -0.090 1.514 2.459
N 0.215 0.392 1.821
C -0.033 0.255 0.516
H 1.842 -1.314 2.571
H 3.168 -2.398 2.072
H 1.489 -2.949 1.952
H -0.191 -1.856 0.416
H 0.988 -0.657 -2.104
H 0.161 -2.188 -1.896
H -1.322 -0.593 -3.068
H -1.985 -0.884 -1.465
H -1.963 1.560 -1.903
H -0.260 1.483 -2.315
H -1.481 3.234 -0.073
H -0.874 3.395 2.354